# Bond lengths and angles (calculated, isolated molecules, atoms numbered as in the SMILES, hydrogens last)

## C#CO/C(=N/O)[C@]1(C(N)=O)OCC[C@H]1[C@@H](O)C(F)(F)F

bond: length (Å)
C1#C2: 1.199
C2-O3: 1.314
O3-C4: 1.374
C4=N5: 1.268
N5-O6: 1.398
C4-C7: 1.517
C7-C8: 1.552
C8-N9: 1.340
C8=O10: 1.221
C7-O11: 1.422
O11-C12: 1.437
C12-C13: 1.515
C13-C14: 1.526
C14-C15: 1.526
C15-O16: 1.402
C15-C17: 1.520
C17-F18: 1.329
C17-F19: 1.344
C17-F20: 1.334
C14-C7: 1.556

angle: value (degrees)
C1-C2-O3: 174.5
C2-O3-C4: 117.8
O3-C4-N5: 117.7
O3-C4-C7: 113.2
N5-C4-C7: 129.1
C4-N5-O6: 112.9
C4-C7-C8: 110.0
C4-C7-O11: 107.6
C4-C7-C14: 112.0
C8-C7-O11: 108.3
C8-C7-C14: 113.0
O11-C7-C14: 105.5
C7-C8-N9: 113.9
C7-C8-O10: 122.8

## C#CO/C(=N/O)[C@]1(C(N)=O)OCC[C@@H]1[C@@H](O)C(F)(F)F

bond: length (Å)
C1#C2: 1.200
C2-O3: 1.313
O3-C4: 1.371
C4=N5: 1.269
N5-O6: 1.404
C4-C7: 1.519
C7-C8: 1.552
C8-N9: 1.358
C8=O10: 1.209
C7-O11: 1.418
O11-C12: 1.431
C12-C13: 1.515
C13-C14: 1.542
C14-C15: 1.520
C15-O16: 1.410
C15-C17: 1.523
C17-F18: 1.343
C17-F19: 1.333
C17-F20: 1.334
C14-C7: 1.557

angle: value (degrees)
C1-C2-O3: 174.8
C2-O3-C4: 117.3
O3-C4-N5: 118.4
O3-C4-C7: 112.9
N5-C4-C7: 128.7
C4-N5-O6: 110.1
C4-C7-C8: 110.8
C4-C7-O11: 109.3
C4-C7-C14: 113.8
C8-C7-O11: 103.8
C8-C7-C14: 111.2
O11-C7-C14: 107.3
C7-C8-N9: 112.7
C7-C8-O10: 123.1

## C#CO/C(=N\O)[C@]1(C(N)=O)OCC[C@H]1[C@H](O)C(F)(F)F

bond: length (Å)
C1#C2: 1.199
C2-O3: 1.316
O3-C4: 1.380
C4=N5: 1.268
N5-O6: 1.385
C4-C7: 1.505
C7-C8: 1.543
C8-N9: 1.339
C8=O10: 1.223
C7-O11: 1.426
O11-C12: 1.441
C12-C13: 1.514
C13-C14: 1.525
C14-C15: 1.529
C15-O16: 1.405
C15-C17: 1.521
C17-F18: 1.336
C17-F19: 1.330
C17-F20: 1.341
C14-C7: 1.543

angle: value (degrees)
C1-C2-O3: 174.2
C2-O3-C4: 118.2
O3-C4-N5: 126.2
O3-C4-C7: 112.4
N5-C4-C7: 121.3
C4-N5-O6: 112.8
C4-C7-C8: 106.1
C4-C7-O11: 108.4
C4-C7-C14: 113.2
C8-C7-O11: 109.3
C8-C7-C14: 114.0
O11-C7-C14: 105.7
C7-C8-N9: 115.0
C7-C8-O10: 120.5